## Enthalpies of isomers, calculated (gas phase, 298.15 K, machine-learned potential, ±0.2 kcal/mol)

### C8H9NO2

isomer: relative enthalpy (kcal/mol)
- C=C/C=C(\C=C)C(=O)C(N)=O: 0.0
- C=C/C=C(/C=C)C(=O)C(N)=O: 1.7

### C10H12N2O2

- CC(=O)NC/C(O)=C/c1ccncc1: 0.0
- CC(=O)NC/C(O)=C\c1ccncc1: 2.9

### C12H16S

- C=C[C@@H](S/C=C\C#CC)C1CCC1: 0.0
- C=C[C@@H](S/C=C/C#CC)C1CCC1: 1.0